**Geometry of CCC(=O)c1cccc(S(C)(=O)=O)c1, C10H12O3S (computed, gas phase, Å, at the energy minimum)**

26
CCC(=O)c1cccc(S(C)(=O)=O)c1 C10H12O3S
C 2.3485 2.9813 1.8508
C 1.6396 1.7613 1.2936
C 0.2253 2.0616 0.8537
O -0.2470 3.1756 0.9454
C -0.5997 0.9421 0.2910
C -1.9145 1.2135 -0.0955
C -2.7251 0.2098 -0.6067
C -2.2293 -1.0830 -0.7469
C -0.9171 -1.3450 -0.3711
S -0.2695 -2.9772 -0.5595
C 0.3878 -2.9670 -2.2001
O -1.3686 -3.8956 -0.5370
O 0.8294 -3.1217 0.3491
C -0.0983 -0.3502 0.1517
H 1.8131 3.3800 2.7093
H 2.4036 3.7714 1.1055
H 3.3589 2.7226 2.1601
H 1.6019 0.9560 2.0316
H 2.1790 1.3510 0.4357
H -2.2827 2.2224 0.0238
H -3.7448 0.4281 -0.8887
H -2.8474 -1.8865 -1.1219
H 0.7999 -3.9606 -2.3622
H -0.4165 -2.7679 -2.9023
H 1.1679 -2.2140 -2.2661
H 0.9058 -0.6077 0.4566

Rotational constants (GHz): 1.141, 0.349, 0.286